## Vibrations (calculated, gas phase, harmonic)

### C1CCC[C@@H]2[C@@H](CC1)CC[C@H]1CCNC[C@H]12, C15H27N

Frequencies (harmonic, cm-1): 46, 65, 108, 158, 197, 199, 222, 265, 278, 298, 318, 341, 347, 359, 393, 429, 458, 466, 490, 514, 524, 559, 627, 663, 738, 781, 798, 814, 825, 831, 860, 889, 891, 901, 912, 931, 948, 970, 977, 1005, 1019, 1027, 1042, 1058, 1076, 1079, 1092, 1107, 1126, 1133, 1136, 1144, 1158, 1170, 1181, 1190, 1206, 1222, 1233, 1253, 1265, 1274, 1280, 1297, 1302, 1307, 1324, 1326, 1340, 1352, 1356, 1360, 1367, 1378, 1383, 1388, 1392, 1393, 1396, 1401, 1408, 1411, 1415, 1428, 1481, 1483, 1489, 1490, 1490, 1495, 1498, 1501, 1506, 1508, 1522, 1536, 2924, 2928, 2974, 2986, 2996, 3008, 3008, 3015, 3020, 3022, 3025, 3036, 3036, 3038, 3055, 3057, 3058, 3064, 3067, 3072, 3073, 3079, 3088, 3090, 3108, 3116, 3535
Zero-point energy: 254.6 kcal/mol
Entropy at 298.15 K (vibrations below 60 cm^-1 counted as 60): 483.7 J/(mol K)
Rotational constants (GHz): 0.784, 0.425, 0.352

### C1CCC[C@@H]2[C@@H](CC1)CC[C@H]2/N=N/[C@@H]1NS[C@H]2SCN[C@@H]21, C15H26N4S2

Frequencies (harmonic, cm-1): 7, 16, 24, 44, 56, 67, 77, 116, 154, 179, 195, 213, 235, 242, 272, 288, 312, 327, 330, 354, 366, 410, 436, 439, 454, 457, 490, 510, 537, 573, 604, 644, 661, 708, 725, 742, 787, 803, 814, 829, 833, 851, 865, 881, 905, 917, 922, 956, 967, 978, 981, 995, 1002, 1024, 1047, 1055, 1063, 1078, 1086, 1090, 1115, 1122, 1128, 1134, 1137, 1155, 1159, 1170, 1181, 1202, 1229, 1236, 1250, 1263, 1265, 1271, 1276, 1277, 1294, 1301, 1306, 1317, 1318, 1330, 1344, 1348, 1349, 1352, 1372, 1383, 1391, 1393, 1399, 1401, 1404, 1412, 1414, 1431, 1481, 1483, 1485, 1487, 1489, 1493, 1497, 1500, 1507, 1509, 1610, 2983, 2997, 3009, 3010, 3011, 3012, 3015, 3017, 3036, 3038, 3047, 3050, 3052, 3057, 3059, 3061, 3062, 3065, 3068, 3069, 3088, 3093, 3112, 3156, 3469, 3519
Zero-point energy: 258.1 kcal/mol
Entropy at 298.15 K (vibrations below 60 cm^-1 counted as 60): 614.6 J/(mol K)
Rotational constants (GHz): 0.610, 0.107, 0.104

### C1CCC[C@@H]2[C@@H](CC1)CC[C@H]2/N=N/[C@@H]1NS[C@H]2SCN[C@H]21, C15H26N4S2

Frequencies (harmonic, cm-1): 17, 24, 39, 53, 77, 93, 111, 154, 182, 194, 216, 228, 249, 266, 275, 295, 316, 320, 334, 371, 394, 429, 454, 467, 502, 512, 520, 526, 583, 607, 625, 663, 690, 697, 726, 750, 753, 773, 814, 822, 830, 834, 856, 867, 881, 892, 932, 940, 953, 968, 973, 984, 994, 1015, 1018, 1049, 1054, 1062, 1075, 1086, 1104, 1114, 1124, 1127, 1133, 1141, 1144, 1160, 1178, 1192, 1211, 1222, 1233, 1236, 1262, 1270, 1274, 1283, 1286, 1296, 1307, 1310, 1315, 1322, 1326, 1340, 1345, 1351, 1351, 1366, 1377, 1386, 1390, 1397, 1400, 1405, 1408, 1414, 1483, 1485, 1490, 1491, 1493, 1498, 1500, 1508, 1509, 1515, 1603, 3001, 3002, 3015, 3015, 3026, 3030, 3034, 3038, 3043, 3045, 3045, 3052, 3062, 3069, 3073, 3075, 3076, 3089, 3091, 3095, 3103, 3107, 3117, 3147, 3475, 3504
Zero-point energy: 258.6 kcal/mol
Entropy at 298.15 K (vibrations below 60 cm^-1 counted as 60): 595.1 J/(mol K)
Rotational constants (GHz): 0.474, 0.147, 0.137

### C1CCC[C@@H]2[C@@H](CC1)CCC[C@@H]1CCCCCC[C@H]12, C19H34

Frequencies (harmonic, cm-1): 40, 58, 85, 130, 153, 162, 184, 210, 220, 233, 245, 268, 284, 298, 308, 314, 338, 345, 376, 389, 415, 432, 471, 482, 487, 500, 519, 544, 582, 645, 728, 746, 753, 768, 794, 805, 821, 842, 843, 871, 886, 889, 915, 931, 934, 946, 968, 975, 989, 996, 1011, 1029, 1036, 1050, 1063, 1070, 1090, 1098, 1113, 1118, 1121, 1128, 1136, 1144, 1148, 1151, 1170, 1176, 1190, 1216, 1227, 1236, 1256, 1259, 1268, 1277, 1285, 1294, 1297, 1306, 1318, 1321, 1324, 1329, 1341, 1349, 1354, 1370, 1374, 1374, 1379, 1381, 1388, 1388, 1391, 1393, 1394, 1399, 1403, 1407, 1410, 1417, 1421, 1433, 1480, 1482, 1485, 1488, 1490, 1492, 1492, 1494, 1500, 1503, 1508, 1512, 1512, 1518, 1536, 2983, 2998, 3001, 3002, 3005, 3013, 3015, 3018, 3019, 3020, 3022, 3026, 3030, 3032, 3035, 3039, 3039, 3048, 3049, 3050, 3056, 3056, 3061, 3062, 3066, 3067, 3070, 3072, 3075, 3077, 3080, 3086, 3098, 3107
Zero-point energy: 316.1 kcal/mol
Entropy at 298.15 K (vibrations below 60 cm^-1 counted as 60): 546.7 J/(mol K)
Rotational constants (GHz): 0.510, 0.291, 0.222

### C1CCC[C@@H]2[C@@H](CC1)CCCC[C@@H]1CNCN[C@@H]12, C16H30N2

Frequencies (harmonic, cm-1): 52, 82, 101, 139, 141, 168, 195, 206, 226, 261, 281, 287, 289, 324, 334, 356, 380, 402, 434, 451, 458, 476, 491, 497, 533, 572, 590, 687, 718, 752, 761, 788, 805, 820, 839, 845, 858, 865, 889, 921, 928, 938, 952, 958, 987, 992, 1013, 1025, 1034, 1057, 1066, 1081, 1103, 1107, 1117, 1130, 1134, 1141, 1152, 1160, 1167, 1184, 1195, 1198, 1227, 1233, 1248, 1253, 1269, 1273, 1286, 1298, 1303, 1313, 1321, 1330, 1334, 1342, 1351, 1364, 1372, 1378, 1382, 1385, 1390, 1393, 1395, 1397, 1399, 1405, 1408, 1416, 1423, 1435, 1484, 1488, 1489, 1490, 1492, 1497, 1497, 1500, 1507, 1510, 1513, 1518, 1520, 1547, 2977, 3001, 3007, 3013, 3016, 3019, 3020, 3022, 3024, 3025, 3030, 3038, 3038, 3040, 3042, 3044, 3052, 3056, 3056, 3062, 3066, 3068, 3076, 3079, 3083, 3084, 3086, 3155, 3494, 3518
Zero-point energy: 284.2 kcal/mol
Entropy at 298.15 K (vibrations below 60 cm^-1 counted as 60): 521.6 J/(mol K)
Rotational constants (GHz): 0.535, 0.382, 0.255

### C1CCC[C@@H]2[C@@H](CC1)CCCC[C@H]1CNCN[C@H]12, C16H30N2

Frequencies (harmonic, cm-1): 63, 82, 101, 125, 154, 168, 195, 210, 236, 251, 262, 274, 298, 316, 322, 348, 378, 398, 413, 435, 449, 487, 502, 522, 542, 584, 600, 677, 720, 741, 761, 788, 802, 833, 843, 852, 860, 899, 913, 921, 939, 945, 951, 960, 983, 1003, 1009, 1020, 1045, 1054, 1072, 1082, 1099, 1101, 1113, 1128, 1132, 1139, 1154, 1164, 1169, 1177, 1186, 1202, 1218, 1239, 1261, 1265, 1269, 1275, 1283, 1285, 1302, 1317, 1319, 1323, 1326, 1345, 1348, 1360, 1369, 1371, 1374, 1380, 1387, 1388, 1393, 1395, 1398, 1402, 1406, 1412, 1420, 1423, 1474, 1485, 1487, 1491, 1491, 1492, 1496, 1500, 1502, 1505, 1511, 1512, 1513, 1528, 2911, 2951, 3002, 3010, 3015, 3018, 3020, 3023, 3026, 3028, 3030, 3033, 3036, 3042, 3045, 3053, 3057, 3058, 3060, 3062, 3065, 3067, 3070, 3074, 3081, 3082, 3087, 3093, 3502, 3528
Zero-point energy: 283.8 kcal/mol
Entropy at 298.15 K (vibrations below 60 cm^-1 counted as 60): 522.3 J/(mol K)
Rotational constants (GHz): 0.556, 0.348, 0.258